Calculated enthalpies of isomers (gas phase, 298.15 K):

**C10H16N2O2 (±0.2 kcal/mol)**

| isomer | ΔH relative to the lowest isomer listed (kcal/mol) |
| --- | --- |
| CO[C@H]1Cc2[nH]cc(NO)c2C[C@@H]1C | 0.0 |
| CO[C@H]1Cc2[nH]cc(NO)c2C[C@H]1C | 0.7 |

**C11H13F4NO3 (±0.3 kcal/mol)**

| isomer | ΔH relative to the lowest isomer listed (kcal/mol) |
| --- | --- |
| O=[N+]([O-])[C@H]1CC[C@H]2[C@H]3OC[C@@]3(C(F)(F)F)CC[C@]21F | 0.0 |
| O=[N+]([O-])[C@H]1CC[C@H]2[C@@H]3OC[C@@]3(C(F)(F)F)CC[C@]21F | 19.2 |
| O=[N+]([O-])[C@H]1CC[C@H]2[C@@H]3OC[C@@]3(C(F)(F)F)CC[C@@]21F | 21.7 |
| O=[N+]([O-])[C@H]1CC[C@H]2[C@H]3OC[C@]3(C(F)(F)F)CC[C@]21F | 23.1 |

**C19H24N2O2 (±1 kcal/mol)**

| isomer | ΔH relative to the lowest isomer listed (kcal/mol) |
| --- | --- |
| CCc1cc(C[C@H]2CCCNC2)nc2ccc(C(=O)OC)cc12 | 0.0 |
| O=C(N[C@H]1CCCCC[C@@H]1CCO)c1cnc2ccccc2c1 | 1.4 |
| CC(C)(C)c1cccc(OC(=O)c2cc(C(C)(C)C)cnn2)c1 | 28.4 |
| C=Cn1cc(C#C[C@H]2CC[C@H](C(C)=O)C[C@@]2(C)C(N)=O)cc1C | 42.1 |
| OCC[C@H]1CC[C@H]2CC[C@@H]2C[C@H]1Oc1ccc2cnncc2c1 | 59.6 |
| C#Cc1coc(C(=O)N[C@H]2CC[C@@H](NC)C[C@H]2C(C)C)c1C#C | 94.9 |

**C5H6F3N5O3 (±0.7 kcal/mol)**

| isomer | ΔH relative to the lowest isomer listed (kcal/mol) |
| --- | --- |
| NN(C(=O)O)c1cnnn1COC(F)(F)F | 0.0 |
| OCC/C(=N\O)n1nnnc1OC(F)(F)F | 47.5 |

**C11H14N2O (±0.2 kcal/mol)**

| isomer | ΔH relative to the lowest isomer listed (kcal/mol) |
| --- | --- |
| CN(C)/N=C/C=C\Oc1ccccc1 | 0.0 |
| CN(C)/N=C/C=C/Oc1ccccc1 | 0.7 |
| CN(C)/N=C\C=C\Oc1ccccc1 | 3.8 |
| CN(C)/N=C\C=C/Oc1ccccc1 | 3.9 |

**C16H19F2N3OS (±0.3 kcal/mol)**

| isomer | ΔH relative to the lowest isomer listed (kcal/mol) |
| --- | --- |
| O=C(CC(F)F)[C@H]1CCNC[C@@H]1CCc1ccnc2scnc12 | 0.0 |
| O=C(CC(F)F)[C@H]1CCNC[C@H]1CCc1ccnc2scnc12 | 1.1 |

**C11H19NO5S2 (±0.3 kcal/mol)**

| isomer | ΔH relative to the lowest isomer listed (kcal/mol) |
| --- | --- |
| CC(=O)NCOCS(=O)(=O)[C@]12CCCS[C@H]1OCC2 | 0.0 |
| CC(=O)NCOCS(=O)(=O)[C@]12CCCS[C@@H]1OCC2 | 10.0 |

**C11H12O3S (±0.2 kcal/mol)**

| isomer | ΔH relative to the lowest isomer listed (kcal/mol) |
| --- | --- |
| C=C[C@H](O/C=C/c1cccs1)C(=O)OC | 0.0 |
| C=C[C@H](O/C=C\c1cccs1)C(=O)OC | 0.1 |